Calculated positions (Å), displacements from the relaxed shape (Å), forces (eV/Å, ±0.009) and work on the way back, half of force times distance (eV), distorted molecules. Atoms in the order of the SMILES, hydrogens last

CS(=O)(=O)c1c[nH]c(=O)nc1N

atom x y z dx dy dz Fx Fy Fz work
C1 2.24 -0.96 0.56 -0.09 0.02 0.11 5.00 1.79 -6.07 0.54
S2 1.19 -1.09 -0.92 -0.06 -0.19 0.02 11.04 26.38 2.08 2.82
O3 2.04 0.01 -1.96 0.12 0.22 0.04 -2.82 -5.38 3.50 0.69
O4 0.68 -2.19 -1.27 -0.06 0.04 -0.11 -7.51 -17.95 -5.11 -0.15
C5 -0.10 0.17 -0.40 -0.03 0.07 0.01 1.15 -12.86 2.91 0.45
C6 0.06 1.31 -0.76 0.18 -0.08 0.08 -3.46 13.01 -4.26 1.00
N7 -1.17 2.28 -0.49 -0.06 0.09 -0.08 3.37 -12.70 2.54 0.77
C8 -1.99 1.71 0.50 0.11 -0.07 -0.02 -5.29 6.50 -0.32 0.52
O9 -2.96 2.76 0.82 -0.05 0.16 -0.07 4.45 -6.10 -0.47 0.58
N10 -2.00 0.37 0.86 0.07 -0.10 -0.05 -3.10 4.91 1.34 0.39
C11 -1.12 -0.46 0.50 0.01 -0.12 0.03 2.12 20.54 -7.68 1.34
N12 -1.21 -1.51 0.88 -0.06 0.11 -0.02 -1.08 -23.93 6.09 1.34
H13 1.79 -1.41 1.29 0.01 -0.03 -0.01 -2.47 -2.25 4.81 0.00
H14 2.70 0.09 0.65 -0.01 0.07 0.00 -1.65 -1.34 0.01 0.04
H15 3.18 -1.52 0.23 0.04 0.13 0.06 -1.23 0.18 0.63 -0.01
H16 0.63 1.79 -1.58 0.02 0.00 -0.05 0.37 -1.10 1.13 0.02
H17 -1.17 3.17 -0.65 0.00 0.02 0.07 0.09 7.09 -1.00 -0.04
H18 -0.75 -2.34 0.43 -0.08 -0.03 0.09 -0.24 1.49 0.63 -0.02
H19 -2.03 -1.91 1.42 -0.06 -0.02 0.01 1.24 1.73 -0.77 0.06

Sum of the work: 10.36 eV. Energy above the relaxed shape: 10.57 eV

C=CC[C@@H]1NC(=O)[C@@H]1c1ccc(Cl)cc1

atom x y z dx dy dz Fx Fy Fz work
C1 -0.26 -2.53 -2.85 -0.01 -0.01 0.01 1.20 0.05 0.23 0.01
C2 -1.16 -1.81 -2.17 0.00 -0.01 0.03 0.65 -0.47 -0.32 0.00
C3 -0.86 -0.97 -0.98 -0.02 0.00 0.01 1.86 -0.11 -0.45 0.02
C4 -0.98 0.49 -1.33 0.03 -0.02 -0.04 -1.12 1.09 1.44 0.06
N5 -0.01 1.05 -2.26 0.02 0.02 -0.01 -0.69 -0.52 0.13 0.01
C6 0.57 1.92 -1.39 -0.01 0.03 -0.01 -0.92 -1.30 0.83 0.02
O7 1.53 2.61 -1.49 0.00 -0.01 -0.01 1.12 1.16 -0.07 0.01
C8 -0.43 1.52 -0.22 -0.01 -0.01 0.04 0.73 -0.16 -1.90 0.04
C9 0.17 0.99 1.05 0.04 0.00 0.02 -1.23 0.63 -1.49 0.04
C10 -0.73 0.61 2.04 0.02 -0.01 -0.01 -0.99 -0.01 0.62 0.01
C11 -0.28 0.08 3.22 0.00 0.01 -0.01 0.47 -0.61 0.94 0.01
C12 1.13 -0.08 3.38 0.04 0.02 -0.02 -1.47 -0.54 1.22 0.05
Cl13 1.68 -0.78 4.92 0.00 0.01 0.04 -0.12 0.38 -0.81 0.01
C14 2.01 0.28 2.41 0.03 0.00 0.00 -0.29 0.34 -0.39 0.00
C15 1.51 0.83 1.22 0.01 0.01 -0.01 1.61 -0.10 0.08 -0.01
H16 -0.53 -3.07 -3.74 -0.01 0.02 0.00 0.03 0.03 0.15 0.00
H17 0.82 -2.58 -2.54 0.04 -0.01 -0.01 -1.31 0.04 -0.28 0.02
H18 -2.15 -1.78 -2.55 0.03 0.00 0.00 -0.68 0.04 -0.12 0.01
H19 0.20 -1.15 -0.66 0.02 0.01 -0.01 -0.83 0.03 -0.18 0.01
H20 -1.50 -1.25 -0.16 0.01 -0.02 0.00 -0.45 0.13 0.48 0.00
H21 -2.05 0.75 -1.54 -0.01 0.02 0.04 0.85 -0.26 -0.25 0.01
H22 0.23 0.76 -3.20 0.02 0.01 -0.01 0.07 0.14 0.07 0.00
H23 -1.13 2.33 -0.09 -0.02 -0.02 -0.02 -0.14 0.03 0.35 0.00
H24 -1.82 0.76 1.90 -0.01 0.00 -0.01 0.84 -0.12 -0.02 0.00
H25 -0.98 -0.25 4.02 -0.02 -0.03 0.00 0.75 0.36 -0.70 0.01
H26 3.05 0.17 2.58 0.01 0.02 0.01 0.68 -0.09 -0.02 0.00
H27 2.23 1.15 0.44 0.03 0.01 -0.02 -0.61 -0.18 0.45 0.01

Sum of the work: 0.37 eV. Energy above the relaxed shape: 0.37 eV